Computed bond strengths (isolated molecules, 298.15 K, ±0.5 kcal/mol)

CN(CC(C)(C)C)C(=O)CC=O

| bond | radicals formed | bond dissociation enthalpy (kcal/mol) |
| --- | --- | --- |
| C-H | [CH2]C(C)(C)CN(C)C(=O)CC=O + hydrogen atom, [H] | 102.5 |
| C-H | CN([CH]C(C)(C)C)C(=O)CC=O + hydrogen atom, [H] | 97.0 |
| C-H | [CH2]N(CC(C)(C)C)C(=O)CC=O + hydrogen atom, [H] | 92.7 |
| C-N | C[N]C(=O)CC=O + [CH2]C(C)(C)C | 91.4 |
| C-H | CN(CC(C)(C)C)C(=O)[CH]C=O + hydrogen atom, [H] | 91.1 |
| C-N | C[N]CC(C)(C)C + O=[C]CC=O | 91.0 |
| C-H | CN(CC(C)(C)C)C(=O)C[C]=O + hydrogen atom, [H] | 89.6 |
| C-N | methyl radical, [CH3] + CC(C)(C)C[N]C(=O)CC=O | 88.4 |
| C-C | C[C](C)CN(C)C(=O)CC=O + methyl radical, [CH3] | 86.8 |
| C-C | [CH2]N(C)C(=O)CC=O + tert-butyl radical, C[C](C)C | 79.6 |
| C-C | [CH2]C(=O)N(C)CC(C)(C)C + formyl radical, [CH]=O | 79.5 |
| C-C | CN([C]=O)CC(C)(C)C + [CH2]C=O | 77.6 |

CN(CC(C)(C)C)C(=O)CCN

| bond | radicals formed | bond dissociation enthalpy (kcal/mol) |
| --- | --- | --- |
| C-H | [CH2]C(C)(C)CN(C)C(=O)CCN + hydrogen atom, [H] | 101.9 |
| N-H | CN(CC(C)(C)C)C(=O)CC[NH] + hydrogen atom, [H] | 101.3 |
| C-H | CN([CH]C(C)(C)C)C(=O)CCN + hydrogen atom, [H] | 96.7 |
| C-H | CN(CC(C)(C)C)C(=O)[CH]CN + hydrogen atom, [H] | 96.0 |
| C-H | CN(CC(C)(C)C)C(=O)C[CH]N + hydrogen atom, [H] | 92.6 |
| C-H | [CH2]N(CC(C)(C)C)C(=O)CCN + hydrogen atom, [H] | 91.9 |
| C-N | C[N]C(=O)CCN + [CH2]C(C)(C)C | 90.8 |
| C-N | C[N]CC(C)(C)C + NCC[C]=O | 90.4 |
| C-N | [CH2]CC(=O)N(C)CC(C)(C)C + amino radical, [NH2] | 87.8 |
| C-N | methyl radical, [CH3] + CC(C)(C)C[N]C(=O)CCN | 87.7 |
| C-C | CN([C]=O)CC(C)(C)C + [CH2]CN | 87.6 |
| C-C | C[C](C)CN(C)C(=O)CCN + methyl radical, [CH3] | 86.6 |
| C-C | [CH2]C(=O)N(C)CC(C)(C)C + [CH2]N | 81.1 |
| C-C | [CH2]N(C)C(=O)CCN + tert-butyl radical, C[C](C)C | 78.9 |

CN(CC(C)(C)C)C(=O)CCO

| bond | radicals formed | bond dissociation enthalpy (kcal/mol) |
| --- | --- | --- |
| O-H | CN(CC(C)(C)C)C(=O)CC[O] + hydrogen atom, [H] | 108.2 |
| C-H | [CH2]C(C)(C)CN(C)C(=O)CCO + hydrogen atom, [H] | 101.8 |
| C-O | [CH2]CC(=O)N(C)CC(C)(C)C + hydroxyl radical, [OH] | 97.8 |
| C-H | CN([CH]C(C)(C)C)C(=O)CCO + hydrogen atom, [H] | 96.9 |
| C-H | CN(CC(C)(C)C)C(=O)[CH]CO + hydrogen atom, [H] | 96.4 |
| C-H | CN(CC(C)(C)C)C(=O)C[CH]O + hydrogen atom, [H] | 94.5 |
| C-H | [CH2]N(CC(C)(C)C)C(=O)CCO + hydrogen atom, [H] | 92.0 |
| C-N | C[N]CC(C)(C)C + O=[C]CCO | 91.7 |
| C-N | C[N]C(=O)CCO + [CH2]C(C)(C)C | 91.3 |
| C-C | CN([C]=O)CC(C)(C)C + [CH2]CO | 89.0 |
| C-N | methyl radical, [CH3] + CC(C)(C)C[N]C(=O)CCO | 88.5 |
| C-C | [CH2]C(=O)N(C)CC(C)(C)C + [CH2]O | 86.9 |
| C-C | C[C](C)CN(C)C(=O)CCO + methyl radical, [CH3] | 86.8 |
| C-C | [CH2]N(C)C(=O)CCO + tert-butyl radical, C[C](C)C | 79.1 |

CN(CC(C)(C)C)C(=O)CCl

| bond | radicals formed | bond dissociation enthalpy (kcal/mol) |
| --- | --- | --- |
| C-H | [CH2]C(C)(C)CN(C)C(=O)CCl + hydrogen atom, [H] | 102.8 |
| C-H | CN([CH]C(C)(C)C)C(=O)CCl + hydrogen atom, [H] | 96.9 |
| C-H | [CH2]N(CC(C)(C)C)C(=O)CCl + hydrogen atom, [H] | 93.8 |
| C-H | CN(CC(C)(C)C)C(=O)[CH]Cl + hydrogen atom, [H] | 93.5 |
| C-N | C[N]C(=O)CCl + [CH2]C(C)(C)C | 90.4 |
| C-N | C[N]CC(C)(C)C + O=[C]CCl | 89.5 |
| C-N | methyl radical, [CH3] + CC(C)(C)C[N]C(=O)CCl | 87.4 |
| C-C | C[C](C)CN(C)C(=O)CCl + methyl radical, [CH3] | 86.5 |
| C-C | CN([C]=O)CC(C)(C)C + [CH2]Cl | 81.2 |
| C-C | [CH2]N(C)C(=O)CCl + tert-butyl radical, C[C](C)C | 79.7 |
| C-Cl | [CH2]C(=O)N(C)CC(C)(C)C + chlorine atom, [Cl] | 78.4 |

CN(CC(C)(C)C)C(=O)CF

| bond | radicals formed | bond dissociation enthalpy (kcal/mol) |
| --- | --- | --- |
| C-F | [CH2]C(=O)N(C)CC(C)(C)C + fluorine atom, [F] | 105.3 |
| C-H | [CH2]C(C)(C)CN(C)C(=O)CF + hydrogen atom, [H] | 101.8 |
| C-H | CN([CH]C(C)(C)C)C(=O)CF + hydrogen atom, [H] | 96.8 |
| C-H | CN(CC(C)(C)C)C(=O)[CH]F + hydrogen atom, [H] | 94.4 |
| C-H | [CH2]N(CC(C)(C)C)C(=O)CF + hydrogen atom, [H] | 92.3 |
| C-N | C[N]C(=O)CF + [CH2]C(C)(C)C | 90.4 |
| C-N | C[N]CC(C)(C)C + O=[C]CF | 89.5 |
| C-N | methyl radical, [CH3] + CC(C)(C)C[N]C(=O)CF | 87.4 |
| C-C | C[C](C)CN(C)C(=O)CF + methyl radical, [CH3] | 86.3 |
| C-C | CN([C]=O)CC(C)(C)C + [CH2]F | 83.3 |
| C-C | [CH2]N(C)C(=O)CF + tert-butyl radical, C[C](C)C | 79.5 |

CN(CC(C)(C)C)C(=O)CO

| bond | radicals formed | bond dissociation enthalpy (kcal/mol) |
| --- | --- | --- |
| O-H | CN(CC(C)(C)C)C(=O)C[O] + hydrogen atom, [H] | 109.6 |
| C-H | [CH2]C(C)(C)CN(C)C(=O)CO + hydrogen atom, [H] | 101.8 |
| C-H | CN([CH]C(C)(C)C)C(=O)CO + hydrogen atom, [H] | 97.0 |
| C-O | [CH2]C(=O)N(C)CC(C)(C)C + hydroxyl radical, [OH] | 93.5 |
| C-N | C[N]CC(C)(C)C + O=[C]CO | 93.1 |
| C-H | [CH2]N(CC(C)(C)C)C(=O)CO + hydrogen atom, [H] | 92.4 |
| C-N | C[N]C(=O)CO + [CH2]C(C)(C)C | 91.9 |
| C-N | methyl radical, [CH3] + CC(C)(C)C[N]C(=O)CO | 88.7 |
| C-C | C[C](C)CN(C)C(=O)CO + methyl radical, [CH3] | 86.7 |
| C-H | CN(CC(C)(C)C)C(=O)[CH]O + hydrogen atom, [H] | 84.9 |
| C-C | CN([C]=O)CC(C)(C)C + [CH2]O | 84.9 |
| C-C | [CH2]N(C)C(=O)CO + tert-butyl radical, C[C](C)C | 79.6 |

CN(CC(C)(C)C)C(=O)C[N+](=O)[O-]

| bond | radicals formed | bond dissociation enthalpy (kcal/mol) |
| --- | --- | --- |
| C-H | [CH2]C(C)(C)CN(C)C(=O)C[N+](=O)[O-] + hydrogen atom, [H] | 101.8 |
| C-H | CN([CH]C(C)(C)C)C(=O)C[N+](=O)[O-] + hydrogen atom, [H] | 97.1 |
| C-H | CN(CC(C)(C)C)C(=O)[CH][N+](=O)[O-] + hydrogen atom, [H] | 96.6 |
| C-H | [CH2]N(CC(C)(C)C)C(=O)C[N+](=O)[O-] + hydrogen atom, [H] | 91.6 |
| C-N | C[N]CC(C)(C)C + O=[C]C[N+](=O)[O-] | 91.3 |
| C-N | C[N]C(=O)C[N+](=O)[O-] + [CH2]C(C)(C)C | 91.1 |
| C-N | methyl radical, [CH3] + CC(C)(C)C[N]C(=O)C[N+](=O)[O-] | 86.9 |
| C-C | C[C](C)CN(C)C(=O)C[N+](=O)[O-] + methyl radical, [CH3] | 85.8 |
| C-C | CN([C]=O)CC(C)(C)C + [CH2][N+](=O)[O-] | 81.5 |
| C-C | [CH2]N(C)C(=O)C[N+](=O)[O-] + tert-butyl radical, C[C](C)C | 79.9 |
| C-N | [CH2]C(=O)N(C)CC(C)(C)C + O=[N+][O-] | 53.8 |

CN(CC(C)(C)C)C(=O)Cc1ccc(Cl)cc1

| bond | radicals formed | bond dissociation enthalpy (kcal/mol) |
| --- | --- | --- |
| C-H | CN(CC(C)(C)C)C(=O)Cc1c[c]c(Cl)cc1 + hydrogen atom, [H] | 114.3 |
| C-H | CN(CC(C)(C)C)C(=O)Cc1[c]cc(Cl)cc1 + hydrogen atom, [H] | 112.6 |
| C-H | [CH2]C(C)(C)CN(C)C(=O)Cc1ccc(Cl)cc1 + hydrogen atom, [H] | 101.8 |
| C-C | [CH2]C(=O)N(C)CC(C)(C)C + Clc1cc[c]cc1 | 100.8 |
| C-H | CN([CH]C(C)(C)C)C(=O)Cc1ccc(Cl)cc1 + hydrogen atom, [H] | 98.4 |
| C-Cl | CN(CC(C)(C)C)C(=O)Cc1cc[c]cc1 + chlorine atom, [Cl] | 97.1 |
| C-H | [CH2]N(CC(C)(C)C)C(=O)Cc1ccc(Cl)cc1 + hydrogen atom, [H] | 92.2 |
| C-N | C[N]C(=O)Cc1ccc(Cl)cc1 + [CH2]C(C)(C)C | 91.1 |
| C-N | C[N]CC(C)(C)C + O=[C]Cc1ccc(Cl)cc1 | 90.9 |
| C-N | methyl radical, [CH3] + CC(C)(C)C[N]C(=O)Cc1ccc(Cl)cc1 | 88.4 |
| C-C | C[C](C)CN(C)C(=O)Cc1ccc(Cl)cc1 + methyl radical, [CH3] | 86.2 |
| C-H | CN(CC(C)(C)C)C(=O)[CH]c1ccc(Cl)cc1 + hydrogen atom, [H] | 86.1 |
| C-C | [CH2]N(C)C(=O)Cc1ccc(Cl)cc1 + tert-butyl radical, C[C](C)C | 80.7 |
| C-C | CN([C]=O)CC(C)(C)C + [CH2]c1ccc(Cl)cc1 | 73.5 |